**Calculated conformers (isolated molecules, atoms numbered as in the SMILES, hydrogens last, machine-learned potential, ±0.1 kcal/mol)**

**CSC[C@](O)(C#N)c1ccc(C#N)cc1**

{"conformer": "1", "shape": "C1-S2-C3-C4 87°; S2-C3-C4-O5 49°; C3-C4-O5-H21 -44°; C3-C4-C8-C9 -97°", "energy_above_the_lowest_kcal_per_mol": 0.00}
{"conformer": "2", "shape": "C1-S2-C3-C4 -85°; S2-C3-C4-O5 -53°; C3-C4-O5-H21 41°; C3-C4-C8-C9 -116°", "energy_above_the_lowest_kcal_per_mol": 1.75}
{"conformer": "3", "shape": "C1-S2-C3-C4 -103°; S2-C3-C4-O5 51°; C3-C4-O5-H21 -54°; C3-C4-C8-C9 77°", "energy_above_the_lowest_kcal_per_mol": 1.87}
{"conformer": "4", "shape": "C1-S2-C3-C4 -95°; S2-C3-C4-O5 -66°; C3-C4-O5-H21 -179°; C3-C4-C8-C9 85°", "energy_above_the_lowest_kcal_per_mol": 2.76}

**CCO[C@H]1CCC[C@H](S(N)(=O)=O)[C@H]1CCNc1cnc[nH]1**

{"conformer": "1", "shape": "C1-C2-O3-C4 173°; C2-O3-C4-C5 73°; C7-C8-S9-N10 151°; C8-S9-N10-H35 115°; C8-C13-C14-C15 -127°; O3 on C4 axial; S9 on C8 equatorial; C14 on C13 equatorial; hydrogen bond N21-H···O12 2.26 Å", "energy_above_the_lowest_kcal_per_mol": 0.00}
{"conformer": "2", "shape": "C1-C2-O3-C4 178°; C2-O3-C4-C5 78°; C7-C8-S9-N10 45°; C8-S9-N10-H35 125°; C8-C13-C14-C15 -89°; O3 on C4 axial; S9 on C8 equatorial; C14 on C13 equatorial; hydrogen bond N16-H···O12 2.28 Å", "energy_above_the_lowest_kcal_per_mol": 3.00}
{"conformer": "3", "shape": "C1-C2-O3-C4 -176°; C2-O3-C4-C5 88°; C7-C8-S9-N10 170°; C8-S9-N10-H35 123°; C8-C13-C14-C15 -174°; O3 on C4 equatorial; S9 on C8 axial; C14 on C13 axial; hydrogen bond N16-H···O3 1.95 Å", "energy_above_the_lowest_kcal_per_mol": 3.11}
{"conformer": "4", "shape": "C1-C2-O3-C4 59°; C2-O3-C4-C5 59°; C7-C8-S9-N10 -74°; C8-S9-N10-H35 -122°; C8-C13-C14-C15 167°; O3 on C4 axial; S9 on C8 equatorial; C14 on C13 equatorial", "energy_above_the_lowest_kcal_per_mol": 3.99}
{"conformer": "5", "shape": "C1-C2-O3-C4 69°; C2-O3-C4-C5 67°; C7-C8-S9-N10 48°; C8-S9-N10-H35 -109°; C8-C13-C14-C15 170°; O3 on C4 axial; S9 on C8 equatorial; C14 on C13 equatorial", "energy_above_the_lowest_kcal_per_mol": 4.38}

**CCO[C@H]1CCC[C@H](S(N)(=O)=O)[C@@H]1CCNc1cnc[nH]1**

{"conformer": "1", "shape": "C1-C2-O3-C4 -178°; C2-O3-C4-C5 159°; C7-C8-S9-N10 62°; C8-S9-N10-H35 113°; C8-C13-C14-C15 96°; O3 on C4 axial; S9 on C8 equatorial; C14 on C13 axial; hydrogen bond N16-H···O12 2.28 Å", "energy_above_the_lowest_kcal_per_mol": 0.00}
{"conformer": "2", "shape": "C1-C2-O3-C4 170°; C2-O3-C4-C5 69°; C7-C8-S9-N10 -56°; C8-S9-N10-H35 -110°; C8-C13-C14-C15 104°; O3 on C4 axial; S9 on C8 equatorial; C14 on C13 axial", "energy_above_the_lowest_kcal_per_mol": 1.76}
{"conformer": "3", "shape": "C1-C2-O3-C4 -179°; C2-O3-C4-C5 158°; C7-C8-S9-N10 -50°; C8-S9-N10-H35 -119°; C8-C13-C14-C15 -173°; O3 on C4 axial; S9 on C8 equatorial; C14 on C13 axial", "energy_above_the_lowest_kcal_per_mol": 1.85}
{"conformer": "4", "shape": "C1-C2-O3-C4 82°; C2-O3-C4-C5 90°; C7-C8-S9-N10 153°; C8-S9-N10-H35 -120°; C8-C13-C14-C15 63°; O3 on C4 equatorial; S9 on C8 axial; C14 on C13 equatorial", "energy_above_the_lowest_kcal_per_mol": 2.39}
{"conformer": "5", "shape": "C1-C2-O3-C4 -167°; C2-O3-C4-C5 -57°; C7-C8-S9-N10 -87°; C8-S9-N10-H35 151°; C8-C13-C14-C15 -54°; O3 on C4 equatorial; S9 on C8 axial; C14 on C13 equatorial; hydrogen bond N21-H···O3 1.81 Å", "energy_above_the_lowest_kcal_per_mol": 3.61}

**CCO[C@H]1CCC[C@@H](S(N)(=O)=O)[C@H]1CCNc1cnc[nH]1**

{"conformer": "1", "shape": "C1-C2-O3-C4 179°; C2-O3-C4-C5 81°; C7-C8-S9-N10 54°; C8-S9-N10-H35 75°; C8-C13-C14-C15 -54°; O3 on C4 axial; S9 on C8 axial; C14 on C13 equatorial; hydrogen bond N10-H···O3 2.08 Å", "energy_above_the_lowest_kcal_per_mol": 0.00}
{"conformer": "2", "shape": "C1-C2-O3-C4 61°; C2-O3-C4-C5 54°; C7-C8-S9-N10 143°; C8-S9-N10-H35 -60°; C8-C13-C14-C15 -47°; O3 on C4 axial; S9 on C8 axial; C14 on C13 equatorial; hydrogen bond N10-H···O3 2.02 Å; hydrogen bond N16-H···O11 2.15 Å", "energy_above_the_lowest_kcal_per_mol": 0.18}
{"conformer": "3", "shape": "C1-C2-O3-C4 170°; C2-O3-C4-C5 59°; C7-C8-S9-N10 -77°; C8-S9-N10-H35 -117°; C8-C13-C14-C15 -49°; O3 on C4 axial; S9 on C8 axial; C14 on C13 equatorial", "energy_above_the_lowest_kcal_per_mol": 1.15}
{"conformer": "4", "shape": "C1-C2-O3-C4 172°; C2-O3-C4-C5 61°; C7-C8-S9-N10 -74°; C8-S9-N10-H35 132°; C8-C13-C14-C15 -154°; O3 on C4 axial; S9 on C8 axial; C14 on C13 equatorial", "energy_above_the_lowest_kcal_per_mol": 1.43}
{"conformer": "5", "shape": "C1-C2-O3-C4 85°; C2-O3-C4-C5 84°; C7-C8-S9-N10 -74°; C8-S9-N10-H35 -104°; C8-C13-C14-C15 -50°; O3 on C4 axial; S9 on C8 axial; C14 on C13 equatorial", "energy_above_the_lowest_kcal_per_mol": 2.11}

**COC(=O)[C@H](NC(=O)c1ccccc1)SC**

{"conformer": "1", "shape": "C1-O2-C3-O4 1°; O2-C3-C5-N6 -170°; C3-C5-N6-C7 138°; C5-N6-C7-O8 5°; N6-C7-C9-C10 161°", "energy_above_the_lowest_kcal_per_mol": 0.00}
{"conformer": "2", "shape": "C1-O2-C3-O4 -2°; O2-C3-C5-N6 -145°; C3-C5-N6-C7 61°; C5-N6-C7-O8 -3°; N6-C7-C9-C10 -156°", "energy_above_the_lowest_kcal_per_mol": 1.37}

**O=C[C@H]1CCC[C@H](S(=O)(=O)NC2CCCCC2)CC1**

{"conformer": "1", "shape": "O1-C2-C3-C4 -121°; C6-C7-S8-O9 -58°; C7-S8-N11-C12 -107°; S8-N11-C12-C13 -82°; N11 on C12 equatorial", "energy_above_the_lowest_kcal_per_mol": 0.00}
{"conformer": "2", "shape": "O1-C2-C3-C4 -3°; C6-C7-S8-O9 -72°; C7-S8-N11-C12 -104°; S8-N11-C12-C13 74°; N11 on C12 equatorial", "energy_above_the_lowest_kcal_per_mol": 0.49}
{"conformer": "3", "shape": "O1-C2-C3-C4 -127°; C6-C7-S8-O9 56°; C7-S8-N11-C12 -98°; S8-N11-C12-C13 -87°; N11 on C12 equatorial", "energy_above_the_lowest_kcal_per_mol": 0.64}
{"conformer": "4", "shape": "O1-C2-C3-C4 106°; C6-C7-S8-O9 -176°; C7-S8-N11-C12 103°; S8-N11-C12-C13 -152°; N11 on C12 equatorial", "energy_above_the_lowest_kcal_per_mol": 0.88}
{"conformer": "5", "shape": "O1-C2-C3-C4 -124°; C6-C7-S8-O9 173°; C7-S8-N11-C12 -127°; S8-N11-C12-C13 84°; N11 on C12 equatorial", "energy_above_the_lowest_kcal_per_mol": 0.90}